Calculated reaction enthalpies from bond strengths (gas phase, 298.15 K, bond dissociation enthalpies in kJ/mol, ±2 kJ/mol):

CSCCCF + chloromethane, CCl -> dimethyl sulfide, CSC + FCCCCl; broken S-C in CSCCCF 305.6, C-Cl in chloromethane, CCl 349.7; formed S-C in dimethyl sulfide, CSC 304.5, C-Cl in FCCCCl 356.5; ΔH 655.3 - 661.0 = -5.7 kJ/mol

N#CCC=CC(=O)Cc1ccccc1 + hydrogen sulfide, S -> O=C(C=CCS)Cc1ccccc1 + hydrogen cyanide, C#N; broken C-C in N#CCC=CC(=O)Cc1ccccc1 428.5, S-H in hydrogen sulfide, S 380.5; formed C-S in O=C(C=CCS)Cc1ccccc1 240.0, C-H in hydrogen cyanide, C#N 528.3; ΔH 809.0 - 768.3 = 40.7 kJ/mol

C#CCC1COC(=O)C1 + water, O -> O=C1CC(CO)CO1 + acetylene, C#C; broken C-C in C#CCC1COC(=O)C1 526.8, O-H in water, O 496.4; formed C-O in O=C1CC(CO)CO1 398.9, C-H in acetylene, C#C 557.2; ΔH 1023.2 - 956.1 = 67.1 kJ/mol

CN(C)C(=O)CO + ammonia, N -> NC(=O)CO + dimethylamine, CNC; broken C-N in CN(C)C(=O)CO 393.4, N-H in ammonia, N 448.6; formed C-N in NC(=O)CO 422.8, N-H in dimethylamine, CNC 392.6; ΔH 842.0 - 815.4 = 26.6 kJ/mol

CC(=O)CC(O)C(=O)O + hydrogen peroxide, OO -> O=C(O)C(O)CO + acetic acid, CC(=O)O; broken C-C in CC(=O)CC(O)C(=O)O 360.7, O-O in hydrogen peroxide, OO 209.5; formed C-O in O=C(O)C(O)CO 405.8, C-O in acetic acid, CC(=O)O 457.5; ΔH 570.2 - 863.3 = -293.1 kJ/mol

CC(=O)NCCc1ccccc1 + hydrogen fluoride, F -> FCCc1ccccc1 + acetamide, CC(N)=O; broken C-N in CC(=O)NCCc1ccccc1 407.6, F-H in hydrogen fluoride, F 570.3; formed C-F in FCCc1ccccc1 474.9, N-H in acetamide, CC(N)=O 466.9; ΔH 977.9 - 941.8 = 36.1 kJ/mol